Distorted molecules: calculated positions (Å) and forces (eV/Å, ±0.009); atoms in the order of the SMILES, hydrogens last

O=C(CCl)OC(=O)Cc1ccc([N+](=O)[O-])cc1

Energy above the relaxed shape: 1.439 eV

atom	x (Å)	y (Å)	z (Å)	Fx (eV/Å)	Fy (eV/Å)	Fz (eV/Å)
O1	2.804	-2.473	2.191	-0.014	-0.251	-0.110
C2	2.241	-2.119	1.205	-0.766	0.716	-0.284
C3	1.502	-3.068	0.291	-0.994	0.535	-0.077
Cl4	-0.556	-2.247	-0.351	3.112	-1.236	0.980
O5	2.187	-0.766	0.912	0.059	-0.218	0.099
C6	2.290	-0.332	-0.384	-0.047	0.100	-0.109
O7	2.715	-1.008	-1.273	0.010	-0.058	0.017
C8	1.825	1.097	-0.489	-0.007	-0.020	0.031
C9	0.326	1.165	-0.327	-0.047	0.020	-0.053
C10	-0.499	1.049	-1.445	0.007	0.051	0.077
C11	-1.879	1.051	-1.307	0.018	0.000	-0.057
C12	-2.414	1.171	-0.036	0.013	0.002	0.067
N13	-3.875	1.172	0.120	-0.007	-0.005	-0.045
O14	-4.552	1.055	-0.891	0.016	0.002	0.018
O15	-4.323	1.289	1.251	-0.007	0.003	0.026
C16	-1.622	1.292	1.096	-0.016	-0.007	-0.044
C17	-0.244	1.288	0.939	0.008	0.010	-0.009
H18	2.087	-3.244	-0.605	-0.599	0.284	-0.426
H19	1.350	-3.989	0.841	-0.760	0.090	-0.094
H20	2.316	1.676	0.291	0.003	-0.001	0.000
H21	2.131	1.468	-1.463	0.004	-0.007	-0.005
H22	-0.059	0.946	-2.427	0.008	-0.009	-0.024
H23	-2.537	0.959	-2.158	0.012	-0.001	0.011
H24	-2.085	1.386	2.065	-0.004	-0.003	0.008
H25	0.394	1.369	1.809	-0.003	0.001	0.003

Bond to hydrogen, length, relaxed length, force on H away from its neighbour:
C3–H18 1.084 1.084 -0.017
C3–H19 1.083 1.083 -0.018
C8–H20 1.088 1.088 0.001
C8–H21 1.086 1.086 0.003
C10–H22 1.081 1.081 0.026
C11–H23 1.080 1.080 -0.016
C16–H24 1.078 1.078 0.009
C17–H25 1.082 1.082 0.001

C=C[C@@H](C=O)/C=C\CCO

Energy above the relaxed shape: 4.966 eV

atom	x (Å)	y (Å)	z (Å)	Fx (eV/Å)	Fy (eV/Å)	Fz (eV/Å)
C1	-1.999	2.369	-0.748	-4.188	5.276	-0.103
C2	-1.272	2.002	0.232	-3.168	2.462	6.727
C3	-0.263	1.081	0.215	2.450	-3.864	-3.389
C4	0.997	1.723	0.273	8.583	-1.244	5.082
O5	2.053	1.245	0.998	-5.255	1.944	-3.651
C6	-0.356	-0.041	1.105	-1.165	-2.137	4.430
C7	-0.339	-1.405	0.862	-1.924	4.643	7.481
C8	-0.390	-1.937	-0.329	4.290	-7.229	-7.114
C9	1.382	-2.332	-0.609	-1.001	2.077	-3.077
O10	2.194	-1.144	-0.696	-0.427	-5.490	-6.482
H11	-1.752	2.144	-1.713	0.309	-0.870	-2.421
H12	-2.783	3.298	-0.606	1.861	-2.748	-0.393
H13	-1.527	2.342	1.403	0.490	-0.508	-3.212
H14	-0.210	0.651	-0.813	-0.061	0.158	-0.041
H15	1.245	2.686	-0.123	-0.524	0.548	-0.766
H16	-0.606	0.333	2.197	0.927	-1.104	-1.987
H17	-0.529	-2.076	1.719	0.455	0.659	-0.250
H18	-0.591	-1.307	-1.148	-0.491	0.456	-1.074
H19	-0.677	-3.085	-0.507	-0.215	2.822	0.657
H20	1.544	-2.766	-1.620	-0.800	0.232	0.463
H21	1.711	-3.093	0.033	0.353	-0.531	1.734
H22	2.125	-0.707	0.031	-0.498	4.444	7.385

Bond to hydrogen, length, relaxed length, force on H away from its neighbour:
C1–H11 1.021 1.082 2.554
C1–H12 1.224 1.079 -3.324
C2–H13 1.246 1.085 -3.258
C3–H14 1.116 1.094 -0.026
C4–H15 1.070 1.104 0.655
C6–H16 1.181 1.084 -2.383
C7–H17 1.105 1.085 -0.672
C8–H18 1.053 1.090 1.202
C8–H19 1.197 1.092 -2.753
C9–H20 1.112 1.089 -0.628
C9–H21 1.049 1.094 1.558
O10–H22 0.851 0.963 8.631